Enthalpies of homolysis, computed (isolated molecules, 298.15 K, ±2 kJ/mol)

OCc1cccc(OCc2ccccc2)c1:

{"bond": "C-O", "radicals_formed": "[O]c1cccc(CO)c1 + [CH2]c1ccccc1 (benzyl radical)", "enthalpy_of_homolysis_kj_per_mol": 229.2}
{"bond": "C-O", "radicals_formed": "[OH] (hydroxyl radical) + [CH2]c1cccc(OCc2ccccc2)c1", "enthalpy_of_homolysis_kj_per_mol": 342.3}
{"bond": "C-H", "radicals_formed": "O[CH]c1cccc(OCc2ccccc2)c1 + [H] (hydrogen atom)", "enthalpy_of_homolysis_kj_per_mol": 351.8}
{"bond": "C-H", "radicals_formed": "OCc1cccc(O[CH]c2ccccc2)c1 + [H] (hydrogen atom)", "enthalpy_of_homolysis_kj_per_mol": 356.9}
{"bond": "C-C", "radicals_formed": "[CH2]O + [c]1cccc(OCc2ccccc2)c1", "enthalpy_of_homolysis_kj_per_mol": 416.8}
{"bond": "C-C", "radicals_formed": "[CH2]Oc1cccc(CO)c1 + [c]1ccccc1 (phenyl radical)", "enthalpy_of_homolysis_kj_per_mol": 422.0}
{"bond": "C-O", "radicals_formed": "OCc1c[c]ccc1 + [O]Cc1ccccc1", "enthalpy_of_homolysis_kj_per_mol": 428.7}
{"bond": "O-H", "radicals_formed": "[O]Cc1cccc(OCc2ccccc2)c1 + [H] (hydrogen atom)", "enthalpy_of_homolysis_kj_per_mol": 440.1}
{"bond": "C-H", "radicals_formed": "OCc1[c]c(OCc2ccccc2)ccc1 + [H] (hydrogen atom)", "enthalpy_of_homolysis_kj_per_mol": 469.0}
{"bond": "C-H", "radicals_formed": "OCc1c[c]cc(OCc2ccccc2)c1 + [H] (hydrogen atom)", "enthalpy_of_homolysis_kj_per_mol": 470.9}
{"bond": "C-H", "radicals_formed": "OCc1cccc(OCc2c[c]ccc2)c1 + [H] (hydrogen atom)", "enthalpy_of_homolysis_kj_per_mol": 471.0}
{"bond": "C-H", "radicals_formed": "OCc1cccc(OCc2cc[c]cc2)c1 + [H] (hydrogen atom)", "enthalpy_of_homolysis_kj_per_mol": 472.3}
{"bond": "C-H", "radicals_formed": "OCc1cccc(OCc2[c]cccc2)c1 + [H] (hydrogen atom)", "enthalpy_of_homolysis_kj_per_mol": 472.5}
{"bond": "C-H", "radicals_formed": "OCc1cc[c]c(OCc2ccccc2)c1 + [H] (hydrogen atom)", "enthalpy_of_homolysis_kj_per_mol": 474.5}
{"bond": "C-H", "radicals_formed": "OCc1[c]ccc(OCc2ccccc2)c1 + [H] (hydrogen atom)", "enthalpy_of_homolysis_kj_per_mol": 475.3}

Oc1cccc(OCC(F)(F)F)c1:

{"bond": "C-O", "radicals_formed": "[O]c1cccc(O)c1 + [CH2]C(F)(F)F", "enthalpy_of_homolysis_kj_per_mol": 272.4}
{"bond": "O-H", "radicals_formed": "[O]c1cccc(OCC(F)(F)F)c1 + [H] (hydrogen atom)", "enthalpy_of_homolysis_kj_per_mol": 364.9}
{"bond": "C-C", "radicals_formed": "[CH2]Oc1cccc(O)c1 + F[C](F)F", "enthalpy_of_homolysis_kj_per_mol": 397.5}
{"bond": "C-H", "radicals_formed": "Oc1cccc(O[CH]C(F)(F)F)c1 + [H] (hydrogen atom)", "enthalpy_of_homolysis_kj_per_mol": 407.5}
{"bond": "C-O", "radicals_formed": "Oc1c[c]ccc1 + [O]CC(F)(F)F", "enthalpy_of_homolysis_kj_per_mol": 426.6}
{"bond": "C-O", "radicals_formed": "[OH] (hydroxyl radical) + FC(F)(F)COc1c[c]ccc1", "enthalpy_of_homolysis_kj_per_mol": 467.8}
{"bond": "C-H", "radicals_formed": "Oc1c[c]cc(OCC(F)(F)F)c1 + [H] (hydrogen atom)", "enthalpy_of_homolysis_kj_per_mol": 472.6}
{"bond": "C-H", "radicals_formed": "Oc1cc[c]c(OCC(F)(F)F)c1 + [H] (hydrogen atom)", "enthalpy_of_homolysis_kj_per_mol": 476.2}
{"bond": "C-H", "radicals_formed": "Oc1[c]c(OCC(F)(F)F)ccc1 + [H] (hydrogen atom)", "enthalpy_of_homolysis_kj_per_mol": 478.3}
{"bond": "C-H", "radicals_formed": "Oc1[c]ccc(OCC(F)(F)F)c1 + [H] (hydrogen atom)", "enthalpy_of_homolysis_kj_per_mol": 479.1}
{"bond": "C-F", "radicals_formed": "Oc1cccc(OC[C](F)F)c1 + [F] (fluorine atom)", "enthalpy_of_homolysis_kj_per_mol": 532.7}